Heats of reaction, calculated (isolated molecules, 298.15 K, ±0.02 to 0.05 eV)

reaction: heat of reaction (eV)
COC(O)(CF)CCF -> COC(=CF)CCF + O: 0.856
COC(O)(CF)CCF + C -> CCF + COC(O)CCF: 0.210
COC(O)(CF)CCF -> COC(=CCF)CF + O: 0.896
COC(O)(CF)CCF + ClCl -> COC(O)(CF)C(Cl)CF + Cl: -1.168
COC(O)(CF)CCF + ClCl -> COC(O)(CCF)C(F)Cl + Cl: -1.252
COC(O)(CF)CCF + C -> CCCF + COC(O)CF: 0.343
COC(=O)C1CCC(SC)C1 + C -> COC=O + CSC1CCC(C)C1: 0.440
COC(=O)C1CCC(SC)C1 + OO -> COC(=O)C1CCC(S(C)=O)C1 + O: -2.337
COC(=O)C1CCC(SC)C1 + ClCl -> COC(=O)C1CCC(Cl)(SC)C1 + Cl: -1.352
COC(=O)C1CCC(SC)C1 + ClCl -> COC(=O)C1CC(SC)CC1Cl + Cl: -1.303
COC(=O)C1CCC(SC)C1 + O -> CO + CSC1CCC(C(=O)O)C1: 0.221
CN(c1ccc2n[nH]nc2c1)C1(C(Cl)OC(=O)O)CCNS1 + ClCl -> CN(c1ccc2n[nH]nc2c1Cl)C1(C(Cl)OC(=O)O)CCNS1 + Cl: -1.016
CN(c1ccc2n[nH]nc2c1)C1(C(Cl)OC(=O)O)CCNS1 + O -> CN(c1ccc2n[nH]nc2c1)C1(C(O)OC(=O)O)CCNS1 + Cl: -0.029
CN(c1ccc2n[nH]nc2c1)C1(C(Cl)OC(=O)O)CCNS1 + ClCl -> CN(c1ccc2n[nH]nc2c1)C1(C(Cl)OC(=O)O)SNCC1Cl + Cl: -0.894
CN(c1ccc2n[nH]nc2c1)C1(C(Cl)OC(=O)O)CCNS1 + ClCl -> CN(c1ccc2n[nH]nc2c1)C1(C(Cl)OC(=O)O)CC(Cl)NS1 + Cl: -1.167
CN(c1ccc2n[nH]nc2c1)C1(C(Cl)OC(=O)O)CCNS1 + ClCl -> CN(c1cc2n[nH]nc2cc1Cl)C1(C(Cl)OC(=O)O)CCNS1 + Cl: -1.002
CN(c1ccc2n[nH]nc2c1)C1(C(Cl)OC(=O)O)CCNS1 + O[N+](=O)[O-] -> CN(c1ccc2n[nH]nc2c1[N+](=O)[O-])C1(C(Cl)OC(=O)O)CCNS1 + O: -0.867
CN(c1ccc2n[nH]nc2c1)C1(C(Cl)OC(=O)O)CCNS1 + CO -> COC(=O)OC(Cl)C1(N(C)c2ccc3n[nH]nc3c2)CCNS1 + O: -0.062
CN(c1ccc2n[nH]nc2c1)C1(C(Cl)OC(=O)O)CCNS1 + C -> CN(c1ccc2n[nH]nc2c1)C1(C)CCNS1 + O=C(O)OCCl: 0.286